**Computed reaction thermochemistry (isolated molecules, 298.15 K, from a machine-learned potential, ±5 kJ/mol)**

reaction: ΔH (kJ/mol)
CC(=O)Nc1ccc2cnc(O)nc2c1 + chlorine, ClCl → CC(=O)Nc1cc2nc(O)ncc2cc1Cl + hydrogen chloride, Cl: -122
CC(=O)Nc1ccc2cnc(O)nc2c1 + methane, C → ethane, CC + O=CNc1ccc2cnc(O)nc2c1: 37
CC(=O)Nc1ccc2cnc(O)nc2c1 + nitric acid, O[N+](=O)[O-] → CC(=O)Nc1ccc2cnc(O)nc2c1[N+](=O)[O-] + water, O: -104
CC(=O)Nc1ccc2cnc(O)nc2c1 + chlorine, ClCl → O=C(CCl)Nc1ccc2cnc(O)nc2c1 + hydrogen chloride, Cl: -111
CC(=O)Nc1cccc(C(N)=O)c1C(=O)NC1CCC1C(=O)O + water, O → acetic acid, CC(=O)O + NC(=O)c1cccc(N)c1C(=O)NC1CCC1C(=O)O: 11
CC(=O)Nc1cccc(C(N)=O)c1C(=O)NC1CCC1C(=O)O + nitric acid, O[N+](=O)[O-] → CC(=O)Nc1cc([N+](=O)[O-])cc(C(N)=O)c1C(=O)NC1CCC1C(=O)O + water, O: -119
CC(=O)Nc1cccc(C(N)=O)c1C(=O)NC1CCC1C(=O)O + chlorine, ClCl → NC(=O)c1cccc(NC(=O)CCl)c1C(=O)NC1CCC1C(=O)O + hydrogen chloride, Cl: -100
CC(=O)Nc1cccc(C(N)=O)c1C(=O)NC1CCC1C(=O)O + hydrogen, [H][H] → CCC(CC(=O)O)NC(=O)c1c(NC(C)=O)cccc1C(N)=O: -132
CC(=O)Nc1cccc(CNC2CCCc3nnccc3C2)c1 + nitric acid, O[N+](=O)[O-] → CC(=O)Nc1ccc([N+](=O)[O-])c(CNC2CCCc3nnccc3C2)c1 + water, O: -123
CC(=O)Nc1cccc(CNC2CCCc3nnccc3C2)c1 + methane, C → ethane, CC + O=CNc1cccc(CNC2CCCc3nnccc3C2)c1: 43
CC(=O)Nc1cccc(CNC2CCCc3nnccc3C2)c1 + methane, C → CC(=O)Nc1cccc(C)c1 + CNC1CCCc2nnccc2C1: 25
CC(=O)Nc1cccc(CNC2CCCc3nnccc3C2)c1 + chlorine, ClCl → CC(=O)Nc1cc(Cl)cc(CNC2CCCc3nnccc3C2)c1 + hydrogen chloride, Cl: -118
CC(=O)Nc1cccc(CSc2cncc(SC3CC3)c2)n1 + chlorine, ClCl → CC(=O)Nc1cccc(CSc2cc(SC3CC3)cnc2Cl)n1 + hydrogen chloride, Cl: -132
CC(=O)Nc1cccc(CSc2cncc(SC3CC3)c2)n1 + hydrogen, [H][H] → CC(=O)Nc1cccc(CSc2cncc(SC(C)C)c2)n1: -162
CC(=O)Nc1cccc(CSc2cncc(SC3CC3)c2)n1 + water, O → acetic acid, CC(=O)O + Nc1cccc(CSc2cncc(SC3CC3)c2)n1: 8
CC(=O)Nc1cccc(CSc2cncc(SC3CC3)c2)n1 + hydrogen peroxide, OO → CC(=O)Nc1cccc(CSc2cncc(S(=O)C3CC3)c2)n1 + water, O: -216
CC(=O)Nc1cccc2c(NS(=O)(=O)c3ccc[nH]3)cccc12 + chlorine, ClCl → O=C(CCl)Nc1cccc2c(NS(=O)(=O)c3ccc[nH]3)cccc12 + hydrogen chloride, Cl: -114
CC(=O)Nc1cccc2c(NS(=O)(=O)c3ccc[nH]3)cccc12 + nitric acid, O[N+](=O)[O-] → CC(=O)Nc1cccc2c(NS(=O)(=O)c3ccc([N+](=O)[O-])[nH]3)cccc12 + water, O: -118
CC(=O)Nc1cccc2c(NS(=O)(=O)c3ccc[nH]3)cccc12 + water, O → acetic acid, CC(=O)O + Nc1cccc2c(NS(=O)(=O)c3ccc[nH]3)cccc12: 0
CC(=O)Nc1cccc2c(NS(=O)(=O)c3ccc[nH]3)cccc12 + methane, C → ethane, CC + O=CNc1cccc2c(NS(=O)(=O)c3ccc[nH]3)cccc12: 37